Calculated positions (Å), displacements from the relaxed shape (Å), forces (eV/Å, ±0.009) and work on the way back, half of force times distance (eV), distorted molecules. Atoms in the order of the SMILES, hydrogens last

C=C/C=C(/C(N)=O)S(C)(=O)=O:

Positions:
C1 -3.515 0.070 -0.657
C2 -2.320 0.063 -0.821
C3 -1.324 0.665 0.180
C4 -0.093 0.402 0.245
C5 0.707 1.252 1.270
N6 2.176 1.481 1.152
O7 0.013 1.679 2.370
S8 1.091 -0.498 -0.872
C9 1.679 -1.872 -0.176
O10 0.181 -1.035 -1.935
O11 2.268 0.337 -1.314
H12 -3.868 0.865 0.338
H13 -4.408 -0.231 -1.315
H14 -1.759 -0.542 -1.574
H15 -1.788 1.059 0.928
H16 2.380 1.961 1.904
H17 2.524 1.251 0.082
H18 2.226 -2.453 -0.869
H19 0.762 -2.518 0.174
H20 2.287 -1.481 0.644

Displacements:
C1 0.008 -0.065 -0.073
C2 -0.106 0.126 -0.027
C3 -0.071 0.170 0.045
C4 -0.188 -0.040 0.083
C5 -0.061 0.105 -0.052
N6 0.069 0.144 -0.082
O7 -0.102 0.187 0.081
S8 0.027 -0.065 0.155
C9 0.016 -0.061 -0.075
O10 -0.050 -0.099 0.141
O11 0.072 -0.050 0.059
H12 0.006 0.156 0.074
H13 -0.143 0.039 -0.059
H14 0.108 0.086 0.069
H15 -0.115 0.002 -0.037
H16 -0.132 0.061 -0.057
H17 -0.040 -0.017 -0.257
H18 -0.086 -0.089 -0.092
H19 -0.055 -0.099 -0.031
H20 0.064 -0.035 -0.112

Forces:
C1 -12.506 3.650 3.668
C2 12.220 -1.454 -1.552
C3 -4.445 -3.904 -6.261
C4 8.829 0.927 1.371
C5 -0.572 1.441 5.279
N6 -6.477 -5.080 -7.139
O7 3.902 -1.953 -5.652
S8 -3.098 1.959 -6.263
C9 -1.256 -2.124 3.970
O10 1.953 1.345 1.505
O11 -2.503 -1.272 1.449
H12 0.544 -2.560 -2.874
H13 1.898 0.067 1.148
H14 -0.973 0.740 0.285
H15 -2.218 3.281 4.544
H16 2.383 3.375 4.090
H17 -0.330 1.181 3.431
H18 0.648 -0.144 -0.900
H19 1.847 1.356 -0.389
H20 0.156 -0.830 0.290

Work:
C1 0.303
C2 0.718
C3 0.315
C4 0.792
C5 0.044
N6 0.297
O7 0.611
S8 0.591
C9 0.094
O10 0.009
O11 0.016
H12 0.304
H13 0.168
H14 0.011
H15 -0.047
H16 0.171
H17 0.444
H18 -0.020
H19 0.112
H20 -0.003

Sum of the work: 4.929 eV. Energy above the relaxed shape: 5.332 eV

C=C[C@H](N/C=C/F)C(F)F:

Positions:
C1 0.833 1.656 -1.283
C2 -0.223 0.965 -0.864
C3 -0.305 0.313 0.488
N4 -0.644 -1.098 0.462
C5 0.286 -2.012 -0.037
C6 1.619 -1.650 -0.336
F7 2.363 -2.790 -0.691
C8 -1.345 0.979 1.369
F9 -1.088 2.299 1.493
F10 -2.575 0.857 0.791
H11 1.705 1.785 -0.654
H12 0.856 2.115 -2.260
H13 -1.091 0.848 -1.503
H14 0.650 0.421 1.006
H15 -1.576 -1.262 0.111
H16 -0.075 -3.028 -0.120
H17 2.064 -0.814 -0.332
H18 -1.396 0.531 2.359

Displacements:
C1 0.000 0.000 0.000
C2 0.000 0.000 0.000
C3 0.000 0.000 0.000
N4 0.000 0.000 0.000
C5 0.000 0.000 0.000
C6 0.061 0.115 0.001
F7 0.000 0.000 0.000
C8 0.000 0.000 0.000
F9 0.000 0.000 0.000
F10 0.000 0.000 0.000
H11 0.000 0.000 0.000
H12 0.000 0.000 0.000
H13 0.000 0.000 0.000
H14 0.000 0.000 0.000
H15 0.000 0.000 0.000
H16 0.000 0.000 0.000
H17 0.000 0.000 0.000
H18 0.000 0.000 0.000

Forces:
C1 0.006 -0.017 0.024
C2 -0.009 -0.003 -0.016
C3 -0.007 -0.014 -0.005
N4 -0.079 -0.193 -0.100
C5 2.988 2.195 -0.404
C6 -6.400 -9.512 0.290
F7 -0.115 1.628 0.275
C8 -0.040 0.018 -0.006
F9 0.005 -0.012 0.003
F10 0.016 -0.002 0.007
H11 -0.008 0.005 -0.003
H12 -0.002 0.002 -0.009
H13 0.012 -0.002 0.013
H14 0.017 -0.011 0.010
H15 -0.066 0.000 0.053
H16 0.331 0.042 -0.099
H17 3.350 5.869 -0.038
H18 0.001 0.003 0.005

Work:
C1 0.000
C2 0.000
C3 0.000
N4 0.000
C5 0.000
C6 0.742
F7 0.000
C8 0.000
F9 0.000
F10 0.000
H11 0.000
H12 0.000
H13 0.000
H14 0.000
H15 0.000
H16 0.000
H17 0.000
H18 0.000

Sum of the work: 0.742 eV. Energy above the relaxed shape: 0.692 eV

NC(=O)C(=O)Oc1ccccc1:

Positions:
N1 2.445 2.324 -2.287
C2 2.388 1.742 -1.104
O3 3.231 1.719 -0.276
C4 1.031 0.981 -0.937
O5 0.224 0.931 -1.764
O6 1.000 0.357 0.264
C7 -0.135 -0.362 0.566
C8 -0.514 -1.436 -0.152
C9 -1.647 -2.187 0.253
C10 -2.335 -1.830 1.381
C11 -1.921 -0.738 2.152
C12 -0.779 0.047 1.751
H13 3.232 2.909 -2.524
H14 1.629 2.310 -2.923
H15 0.010 -1.726 -1.117
H16 -1.928 -3.033 -0.349
H17 -3.203 -2.434 1.708
H18 -2.430 -0.462 3.046
H19 -0.458 0.851 2.272

Displacements:
N1 0.021 -0.025 0.018
C2 0.003 0.006 0.001
O3 -0.019 -0.045 -0.014
C4 -0.033 0.011 -0.012
O5 0.018 -0.014 0.002
O6 -0.022 -0.015 -0.002
C7 -0.010 -0.003 -0.023
C8 -0.005 0.018 0.016
C9 -0.033 0.002 0.010
C10 -0.022 0.000 -0.010
C11 -0.016 -0.008 0.016
C12 0.023 0.031 0.015
H13 0.004 0.013 0.023
H14 -0.012 0.042 0.004
H15 -0.033 -0.003 -0.061
H16 -0.001 0.013 -0.013
H17 -0.034 -0.026 0.003
H18 0.011 -0.013 0.014
H19 0.000 -0.019 -0.027

Forces:
N1 -0.750 1.059 -2.384
C2 -2.023 -1.011 -0.166
O3 1.714 0.107 1.658
C4 3.263 0.010 2.809
O5 -2.935 -0.069 -2.780
O6 0.579 0.626 -0.670
C7 -0.048 1.302 1.959
C8 -0.621 -2.100 -2.166
C9 1.256 0.509 -0.800
C10 -0.899 -0.193 1.118
C11 1.849 1.004 -1.021
C12 -2.682 -4.213 -1.882
H13 -0.141 -0.214 0.136
H14 0.980 -0.074 0.910
H15 -0.613 0.479 1.511
H16 -0.158 -0.118 0.009
H17 0.622 0.520 -0.232
H18 -0.361 0.069 0.455
H19 0.968 2.305 1.537

Work:
N1 0.043
C2 0.006
O3 0.030
C4 0.071
O5 0.029
O6 0.010
C7 0.024
C8 0.035
C9 0.024
C10 -0.004
C11 0.027
C12 0.110
H13 0.000
H14 0.006
H15 0.037
H16 0.001
H17 0.018
H18 -0.001
H19 0.043

Sum of the work: 0.508 eV. Energy above the relaxed shape: 0.500 eV